Computed proton affinities (isolated molecules, 298.15 K, ±0.6 kcal/mol)

**OCc1ccc2cccc(CO)c2c1**

ion formed: atom; proton affinity (kcal/mol)
- OCc1ccc2cccc(C[OH2+])c2c1: O; 197.6
- OCc1cccc2ccc(C[OH2+])cc12: O; 195.1

**OCc1ccc2cccc(F)c2c1**

- [OH2+]Cc1ccc2cccc(F)c2c1: O; 191.4

**OCc1ccc2cccc(O)c2c1**

- Oc1cccc2ccc(C[OH2+])cc12: O; 195.0
- OCc1ccc2cccc([OH2+])c2c1: O; 183.5

**OCc1ccc2cccc(S)c2c1**

- OCc1ccc2cccc([SH2+])c2c1: S; 196.7
- [OH2+]Cc1ccc2cccc(S)c2c1: O; 193.2

**OCc1cccc2ccc(-c3ccccc3)cc12**

- [OH2+]Cc1cccc2ccc(-c3ccccc3)cc12: O; 195.3

**OCc1cccc2ccc(C(F)(F)F)cc12**

- [OH2+]Cc1cccc2ccc(C(F)(F)F)cc12: O; 188.7

**OCc1cccc2ccc(C3CC3)cc12**

- [OH2+]Cc1cccc2ccc(C3CC3)cc12: O; 196.2

**OCc1cccc2ccc(O)cc12**

- Oc1ccc2cccc(C[OH2+])c2c1: O; 194.8
- OCc1cccc2ccc([OH2+])cc12: O; 181.8

**OCc1cccc2ccc(S)cc12**

- [OH2+]Cc1cccc2ccc(S)cc12: O; 193.4
- OCc1cccc2ccc([SH2+])cc12: S; 193.0

**Oc1ccc2cccc(-c3ccccc3)c2c1**

- [OH2+]c1ccc2cccc(-c3ccccc3)c2c1: O; 182.1

**Oc1ccc2cccc(C3CC3)c2c1**

- [OH2+]c1ccc2cccc(C3CC3)c2c1: O; 182.0

**Oc1ccc2cccc(Cl)c2c1**

- [OH2+]c1ccc2cccc(Cl)c2c1: O; 177.8